# Fish of single atoms of Zn, Zn15, computed

Start (Å):
Zn (6.60, 0.11, 0.02); Zn (4.53, 1.05, -0.02); Zn (2.43, 2.13, -0.09); Zn (0.36, 3.08, -0.01); Zn (-1.50, 1.95, 0.02); Zn (-3.22, 0.64, 0.06); Zn (-5.06, -1.11, 0.05); Zn (-6.56, -2.44, -0.20); Zn (-6.60, -0.06, -0.13); Zn (-6.61, 2.40, -0.04); Zn (-4.95, 1.01, 0.08); Zn (-1.36, -2.06, 0.02); Zn (0.34, -3.13, 0.01); Zn (2.41, -2.07, 0.03); Zn (4.56, -1.11, -0.01)

Relaxed: Zn15
Energy released: 376 kcal/mol, ±2%

Relaxed positions (Å):
Zn 3.75 2.45 -1.62
Zn 1.57 1.24 -0.84
Zn -0.11 -0.07 -2.28
Zn 0.46 2.46 1.05
Zn -1.15 1.93 -0.96
Zn -2.58 -0.12 -1.58
Zn -3.79 -0.99 1.95
Zn -2.95 -3.05 0.28
Zn -4.60 -1.12 -0.43
Zn -4.10 1.30 0.50
Zn -1.66 0.94 1.39
Zn -1.25 -1.45 2.15
Zn -0.81 -1.65 -0.35
Zn 0.84 -0.13 1.33
Zn 1.75 -1.33 -0.80

Heated to 2200 K, 1.5 ps at each temperature: 15 Zn

# Snake of single atoms of Si, Si12

Start (Å):
Si (-0.10, 0.06, -0.06); Si (1.19, 1.85, -0.05); Si (2.92, 2.83, 0.04); Si (4.48, 1.56, 0.06); Si (5.80, -0.28, 0.02); Si (7.01, -2.02, -0.04); Si (8.83, -2.85, -0.04); Si (10.25, -1.35, -0.09); Si (11.38, 0.65, -0.02); Si (12.72, 2.39, -0.07); Si (14.73, 2.66, -0.00); Si (15.99, 1.08, 0.04)

Relaxed: Si12
Energy released: 15.9 eV, ±2%

Relaxed positions (Å):
Si 8.21 -1.52 0.74
Si 6.44 1.97 1.17
Si 8.01 3.20 -0.15
Si 6.33 -0.12 -0.02
Si 5.68 -0.52 -2.19
Si 6.60 -2.38 -1.05
Si 8.85 -2.93 -1.08
Si 8.17 -0.71 -1.83
Si 8.61 0.83 0.23
Si 10.37 2.30 0.32
Si 9.34 4.25 1.43
Si 8.59 2.19 2.22

Heated to 2200 K, 1.5 ps at each temperature: 2 Si6